Conformers, computed (isolated molecules, atoms numbered as in the SMILES, hydrogens last, ±0.4 kJ/mol):

**CC(=O)Nc1nc([N+](=O)[O-])co1**

conformer: shape, ΔE (kJ/mol)
1: C1-C2-N4-C5 -1°; C2-N4-C5-N6 1°; N6-C7-N8-O9 180°, 0.00
2: C1-C2-N4-C5 1°; C2-N4-C5-N6 180°; N6-C7-N8-O9 0°, 8.02
3: C1-C2-N4-C5 178°; C2-N4-C5-N6 -165°; N6-C7-N8-O9 -180°, 9.09
4: C1-C2-N4-C5 -179°; C2-N4-C5-N6 1°; N6-C7-N8-O9 180°, 19.97

**CC(=O)Nc1ncco1**

1: C1-C2-N4-C5 0°; C2-N4-C5-N6 0°, 0.00
2: C1-C2-N4-C5 0°; C2-N4-C5-N6 -179°, 5.81
3: C1-C2-N4-C5 179°; C2-N4-C5-N6 179°, 11.05
4: C1-C2-N4-C5 178°; C2-N4-C5-N6 -1°, 20.01

**CC(=O)Oc1coc(C(N)=O)n1**

1: C1-C2-O4-C5 180°; C2-O4-C5-C6 0°; O7-C8-C9-N10 -180°; C8-C9-N10-H17 179°, 0.00
2: C1-C2-O4-C5 -180°; C2-O4-C5-C6 0°; O7-C8-C9-N10 0°; C8-C9-N10-H17 179°, 12.52
3: C1-C2-O4-C5 173°; C2-O4-C5-C6 104°; O7-C8-C9-N10 -1°; C8-C9-N10-H17 -2°, 22.77
4: C1-C2-O4-C5 6°; C2-O4-C5-C6 -117°; O7-C8-C9-N10 -178°; C8-C9-N10-H17 5°, 23.19
5: C1-C2-O4-C5 -180°; C2-O4-C5-C6 -180°; O7-C8-C9-N10 180°; C8-C9-N10-H17 0°, 25.80

**CC(=O)Oc1coc(Cc2ccccc2)n1**

1: C1-C2-O4-C5 -179°; C2-O4-C5-C6 0°; O7-C8-C9-C10 78°; C8-C9-C10-C11 -117°, 0.00
2: C1-C2-O4-C5 -179°; C2-O4-C5-C6 -1°; O7-C8-C9-C10 -78°; C8-C9-C10-C11 -65°, 0.04
3: C1-C2-O4-C5 -179°; C2-O4-C5-C6 0°; O7-C8-C9-C10 -76°; C8-C9-C10-C11 -55°, 0.09
4: C1-C2-O4-C5 180°; C2-O4-C5-C6 -2°; O7-C8-C9-C10 -72°; C8-C9-C10-C11 86°, 0.81
5: C1-C2-O4-C5 -175°; C2-O4-C5-C6 -108°; O7-C8-C9-C10 75°; C8-C9-C10-C11 46°, 7.60

**CC(=O)Oc1coc(OC(C)=O)n1**

1: C1-C2-O4-C5 180°; C2-O4-C5-C6 1°; O7-C8-O9-C10 -86°; C8-O9-C10-C11 -178°, 0.00
2: C1-C2-O4-C5 -179°; C2-O4-C5-C6 1°; O7-C8-O9-C10 -134°; C8-O9-C10-C11 15°, 12.06
3: C1-C2-O4-C5 -179°; C2-O4-C5-C6 1°; O7-C8-O9-C10 141°; C8-O9-C10-C11 -17°, 12.13

**CC(=O)Oc1coc(S)n1**

1: C1-C2-O4-C5 180°; C2-O4-C5-C6 -1°; O7-C8-S9-H15 180°, 0.00
2: C1-C2-O4-C5 -180°; C2-O4-C5-C6 -1°; O7-C8-S9-H15 1°, 1.41
3: C1-C2-O4-C5 -174°; C2-O4-C5-C6 -106°; O7-C8-S9-H15 180°, 9.35
4: C1-C2-O4-C5 -174°; C2-O4-C5-C6 -104°; O7-C8-S9-H15 4°, 11.09
5: C1-C2-O4-C5 6°; C2-O4-C5-C6 -120°; O7-C8-S9-H15 -177°, 21.62